**Computed electron affinities of radicals (gas phase, 298.15 K, ±0.6 kcal/mol)**

| radical | anion | electron affinity (kcal/mol) |
| --- | --- | --- |
| C=CC(SC=C[Si](C)(C)C)c1ccc([NH])cc1 | C=CC(SC=C[Si](C)(C)C)c1ccc([NH-])cc1 | 45.2 |
| C=CC(SC=Cc1ccc([NH])cc1)c1ccco1 | C=CC(SC=Cc1ccc([NH-])cc1)c1ccco1 | 48.6 |
| C=CC(SC=Cc1ccc([NH])cc1)C1CO1 | C=CC(SC=Cc1ccc([NH-])cc1)C1CO1 | 48.9 |
| C=C[C](SC=Cc1ccco1)C(N)=O | C=C[C-](SC=Cc1ccco1)C(N)=O | 49.5 |
| C=C[C](SC=Cc1ccc(OC)cc1)C(C)=O | C=C[C-](SC=Cc1ccc(OC)cc1)C(C)=O | 52.4 |
| [CH2]C(=O)C(C=C)SC=Cc1ccc(OC)cc1 | C=CC(SC=Cc1ccc(OC)cc1)C([CH2-])=O | 54.9 |
| C=CC(SC=Cc1ccco1)C([NH])=O | C=CC(SC=Cc1ccco1)C([NH-])=O | 78.5 |